## Heats of reaction, calculated (isolated molecules, 298.15 K, ±0.04 eV)

reaction: type; ΔH (eV); Gibbs energy of reaction (eV); log10 K
COC(=O)c1cccc(NCC=O)c1 + C (methane) -> C=O (formaldehyde) + CCNc1cccc(C(=O)OC)c1: exchange of groups with methane; 0.464; 0.403; -6.8
COC(=O)c1cccc(NCC=O)c1 + NO (hydroxylamine) -> COC(=O)c1cccc(NCC=NO)c1 + O (water): oxime formation; -0.498; -0.435; 7.4
COC(=O)c1cccc(NCC=O)c1 + CN (methylamine) -> CN=CCNc1cccc(C(=O)OC)c1 + O (water): imine formation with methylamine; -0.252; -0.184; 3.1
COC(=O)c1cccc(NCC=O)c1 + C#N (hydrogen cyanide) -> COC(=O)c1cccc(NCC(O)C#N)c1: addition of hydrogen cyanide to the carbonyl group; -0.572; -0.071; 1.2
COC(=O)c1cccc(NCCN)c1 + ClCl (chlorine) -> COC(=O)c1cccc(NCC(N)Cl)c1 + Cl (hydrogen chloride): chlorination of a saturated carbon; -1.499; -1.463; 24.7
COC(=O)c1cccc(NCCN)c1 + C (methane) -> COC=O (methyl formate) + Cc1cccc(NCCN)c1: exchange of groups with methane; 0.462; 0.330; -5.6
COC(=O)c1cccc(NCCN)c1 + ClCl (chlorine) -> NCCNc1cccc(C(=O)OCCl)c1 + Cl (hydrogen chloride): chlorination of a saturated carbon; -1.172; -1.149; 19.4
COC(=O)c1cccc(NCCN)c1 + ClCl (chlorine) -> COC(=O)c1cccc(NCCN)c1Cl + Cl (hydrogen chloride): chlorination of the aromatic ring; -1.068; -1.035; 17.5
COC(=O)c1cccc(NCCO)c1 + O[N+](=O)[O-] (nitric acid) -> COC(=O)c1ccc([N+](=O)[O-])c(NCCO)c1 + O (water): nitration of the aromatic ring with nitric acid; -1.348; -1.280; 21.6
COC(=O)c1cccc(NCCO)c1 + ClCl (chlorine) -> COC(=O)c1cc(NCCO)ccc1Cl + Cl (hydrogen chloride): chlorination of the aromatic ring; -1.045; -1.026; 17.3
COC(=O)c1cccc(NCCO)c1 + C (methane) -> CCNc1cccc(C(=O)OC)c1 + CO (methanol): exchange of groups with methane; 0.269; 0.163; -2.8
COC(=O)c1cccc(NCCO)c1 + O (water) -> CO (methanol) + O=C(O)c1cccc(NCCO)c1: hydrolysis of the C(=O)-O bond; 0.199; 0.135; -2.3
COC(=O)c1cccc(NCNC(C)=O)c1 + O[N+](=O)[O-] (nitric acid) -> COC(=O)c1ccc([N+](=O)[O-])c(NCNC(C)=O)c1 + O (water): nitration of the aromatic ring with nitric acid; -1.289; -1.222; 20.7
COC(=O)c1cccc(NCNC(C)=O)c1 + O (water) -> CC(=O)NCNc1cccc(C(=O)O)c1 + CO (methanol): hydrolysis of the C(=O)-O bond; 0.211; 0.154; -2.6
COC(=O)c1cccc(NCNC(C)=O)c1 + O[N+](=O)[O-] (nitric acid) -> COC(=O)c1cccc(NCNC(C)=O)c1[N+](=O)[O-] + O (water): nitration of the aromatic ring with nitric acid; -1.053; -0.978; 16.5
COC(=O)c1cccc(NCNC(C)=O)c1 + ClCl (chlorine) -> COC(=O)c1ccc(Cl)c(NCNC(C)=O)c1 + Cl (hydrogen chloride): chlorination of the aromatic ring; -1.292; -1.264; 21.4